# Computed bond dissociation enthalpies (gas phase, 298.15 K, some bonds left out, ±0.5 kcal/mol)

## COc1cc2cccc(C(N)=O)c2[nH]1

bond: radicals formed | bond dissociation enthalpy (kcal/mol)
C-H: COc1[c]c2cccc(C(N)=O)c2[nH]1 + [H] | 120.7
C-H: COc1cc2c[c]cc(C(N)=O)c2[nH]1 + [H] | 113.1
C-H: COc1cc2[c]ccc(C(N)=O)c2[nH]1 + [H] | 113.0
C-H: COc1cc2cc[c]c(C(N)=O)c2[nH]1 + [H] | 111.3
N-H: COc1cc2cccc(C([NH])=O)c2[nH]1 + [H] | 110.9
C-O: C[O] + NC(=O)c1cccc2c[c][nH]c12 | 109.1
C-C: COc1cc2ccc[c]c2[nH]1 + N[C]=O | 106.9
C-N: COc1cc2cccc([C]=O)c2[nH]1 + [NH2] | 99.2
C-H: [CH2]Oc1cc2cccc(C(N)=O)c2[nH]1 + [H] | 99.0
N-H: COC1=Cc2cccc(C(N)=O)c2[N]1 + [H] | 84.2
C-O: [CH3] + NC(=O)c1cccc2cc([O])[nH]c12 | 50.6

## C#CCC(=O)c1cccc(Cl)c1

C-H: [C]#CCC(=O)c1cccc(Cl)c1 + [H] | 133.9
C-C: [C]#C + [CH2]C(=O)c1cccc(Cl)c1 | 117.7
C-H: C#CCC(=O)c1cc[c]c(Cl)c1 + [H] | 114.6
C-H: C#CCC(=O)c1[c]c(Cl)ccc1 + [H] | 113.8
C-H: C#CCC(=O)c1c[c]cc(Cl)c1 + [H] | 113.0
C-H: C#CCC(=O)c1[c]ccc(Cl)c1 + [H] | 113.0
C-C: C#CC[C]=O + Clc1c[c]ccc1 | 98.4
C-Cl: C#CCC(=O)c1c[c]ccc1 + [Cl] | 96.5
C-H: C#C[CH]C(=O)c1cccc(Cl)c1 + [H] | 85.5
C-C: C#C[CH2] + O=[C]c1cccc(Cl)c1 | 71.8

## O=CC1CCCC([N+](=O)[O-])O1

C-H: O=CC1C[CH]CC([N+](=O)[O-])O1 + [H] | 100.0
C-H: O=[C]C1CCCC([N+](=O)[O-])O1 + [H] | 90.5
C-C: [CH]=O + O=[N+]([O-])C1CCC[CH]O1 | 80.7
C-N: O=CC1CCC[CH]O1 + O=[N+][O-] | 59.8

## N#CC1CCC(C2CO2)CC1

C-C: [C]#N + [CH]1CCC(C2CO2)CC1 | 120.6
C-H: N#CC1CCC(C2[CH]O2)CC1 + [H] | 103.7
C-H: N#CC1CCC([C]2CO2)CC1 + [H] | 103.0
C-H: N#CC1[CH]CC(C2CO2)CC1 + [H] | 100.5
C-H: N#CC1C[CH]C(C2CO2)CC1 + [H] | 99.9
C-C: N#CC1CC[CH]CC1 + [CH]1CO1 | 95.9
C-H: N#CC1CC[C](C2CO2)CC1 + [H] | 95.5
C-H: N#C[C]1CCC(C2CO2)CC1 + [H] | 90.8

## CC(C)c1c[nH]c(Br)n1

C-H: CC(C)c1[c][nH]c(Br)n1 + [H] | 120.4
C-C: C[CH]C + Brc1n[c]c[nH]1 | 108.4
C-H: [CH2]C(C)c1c[nH]c(Br)n1 + [H] | 102.8
N-H: CC(C)C1=C[N]C(Br)=N1 + [H] | 90.9
C-H: C[C](C)c1c[nH]c(Br)n1 + [H] | 86.6
C-Br: CC(C)c1c[nH][c]n1 + [Br] | 83.8
C-C: [CH3] + C[CH]c1c[nH]c(Br)n1 | 78.0

## OCc1cccc2ccc(Br)cc12

C-H: OCc1cccc2c[c]c(Br)cc12 + [H] | 114.2
C-H: OCc1cccc2ccc(Br)[c]c12 + [H] | 113.8
C-H: OCc1cc[c]c2ccc(Br)cc12 + [H] | 113.3
C-H: OCc1cccc2[c]cc(Br)cc12 + [H] | 113.1
C-H: OCc1c[c]cc2ccc(Br)cc12 + [H] | 113.0
C-H: OCc1[c]ccc2ccc(Br)cc12 + [H] | 112.8
O-H: [O]Cc1cccc2ccc(Br)cc12 + [H] | 105.6
C-C: [CH2]O + Brc1ccc2ccc[c]c2c1 | 99.7
C-H: O[CH]c1cccc2ccc(Br)cc12 + [H] | 82.7
C-Br: OCc1cccc2cc[c]cc12 + [Br] | 82.2
C-O: [OH] + [CH2]c1cccc2ccc(Br)cc12 | 80.4

## O=[N+]([O-])CC(F)F

C-F: O=[N+]([O-])C[CH]F + [F] | 118.1
C-H: O=[N+]([O-])C[C](F)F + [H] | 102.7
C-H: O=[N+]([O-])[CH]C(F)F + [H] | 101.6
C-C: [CH2][N+](=O)[O-] + F[CH]F | 91.1
C-N: O=[N+][O-] + [CH2]C(F)F | 58.5

## CN(C)C1CC(C(F)(F)F)CO1

C-F: CN(C)C1CC([C](F)F)CO1 + [F] | 127.5
C-H: CN(C)C1[CH]C(C(F)(F)F)CO1 + [H] | 98.9
C-H: CN(C)C1C[C](C(F)(F)F)CO1 + [H] | 98.9
C-C: CN(C)C1C[CH]CO1 + F[C](F)F | 98.5
C-H: [CH2]N(C)C1CC(C(F)(F)F)CO1 + [H] | 94.1
C-H: CN(C)C1CC(C(F)(F)F)[CH]O1 + [H] | 93.6
C-H: CN(C)[C]1CC(C(F)(F)F)CO1 + [H] | 92.8
C-N: [CH3] + C[N]C1CC(C(F)(F)F)CO1 | 80.3
C-N: C[N]C + FC(F)(F)C1C[CH]OC1 | 80.1